Conformers of NCC[C@](N)(O)c1ccncc1, computed (gas phase, atoms numbered as in the SMILES, hydrogens last, ±0.004 eV)

conformer: shape, ΔE (eV)
1: H13-N1-C2-C3 -171°; N1-C2-C3-C4 61°; C2-C3-C4-N5 58°; C3-C4-N5-H19 176°; C3-C4-O6-H21 44°; hydrogen bond O6-H···N1 1.93 Å, 0.000
2: H13-N1-C2-C3 -91°; N1-C2-C3-C4 42°; C2-C3-C4-N5 44°; C3-C4-N5-H19 65°; C3-C4-O6-H21 43°; hydrogen bond O6-H···N1 1.92 Å, 0.102
3: H13-N1-C2-C3 177°; N1-C2-C3-C4 43°; C2-C3-C4-N5 151°; C3-C4-N5-H19 177°; C3-C4-O6-H21 -58°; hydrogen bond O6-H···N1 2.04 Å, 0.123
4: H13-N1-C2-C3 -69°; N1-C2-C3-C4 72°; C2-C3-C4-N5 -60°; C3-C4-N5-H19 -170°; C3-C4-O6-H21 51°, 0.142